Enthalpies of homolysis of c1cc(C2CCCCC2)ccn1 ((4-pyridyl)cyclohexane), computed (gas phase, 298.15 K, ±2 kJ/mol)

bond: radicals formed; enthalpy of homolysis (kJ/mol)
C-H: c1cc([C]2CCCCC2)ccn1 + [H] (hydrogen atom); 382.1
C-H: [CH]1CCCC(c2ccncc2)C1 + [H] (hydrogen atom); 414.2
C-H: [CH]1CCCCC1c1ccncc1 + [H] (hydrogen atom); 414.3
C-H: [CH]1CCC(c2ccncc2)CC1 + [H] (hydrogen atom); 414.7
C-C: [c]1ccncc1 + [CH]1CCCCC1; 427.7
C-H: [c]1cc(C2CCCCC2)ccn1 + [H] (hydrogen atom); 447.9
C-H: [c]1cnccc1C1CCCCC1 + [H] (hydrogen atom); 470.5